# Bond lengths and angles (computed, gas phase, atoms numbered as in the SMILES, hydrogens last)

## CN(C)c1ccc(N)cc1

bond: length (Å)
C1-N2: 1.448
N2-C3: 1.448
N2-C4: 1.403
C4:C5: 1.402
C5:C6: 1.389
C6:C7: 1.392
C7-N8: 1.407
C7:C9: 1.391
C9:C10: 1.389
C10:C4: 1.402

angle: value (degrees)
C1-N2-C3: 114.1
C1-N2-C4: 116.3
C3-N2-C4: 116.2
N2-C4-C5: 121.5
N2-C4-C10: 121.5
C5-C4-C10: 116.9
C4-C5-C6: 121.4
C5-C6-C7: 121.3
C6-C7-N8: 121.1
C6-C7-C9: 117.7
N8-C7-C9: 121.1
C7-C9-C10: 121.3
C9-C10-C4: 121.4

## CC(=O)Nc1cccc2cccc(P(C)C)c12

bond: length (Å)
C1-C2: 1.509
C2=O3: 1.215
C2-N4: 1.373
N4-C5: 1.408
C5:C6: 1.378
C6:C7: 1.403
C7:C8: 1.368
C8:C9: 1.414
C9:C10: 1.416
C10:C11: 1.364
C11:C12: 1.409
C12:C13: 1.381
C13-P14: 1.843
P14-C15: 1.830
P14-C16: 1.839
C13:C17: 1.445
C17:C5: 1.434
C17:C9: 1.428

angle: value (degrees)
C1-C2-O3: 123.0
C1-C2-N4: 113.2
O3-C2-N4: 123.8
C2-N4-C5: 126.4
N4-C5-C6: 118.9
N4-C5-C17: 119.9
C6-C5-C17: 121.1
C5-C6-C7: 120.9
C6-C7-C8: 119.8
C7-C8-C9: 120.6
C8-C9-C10: 119.0
C8-C9-C17: 120.8
C10-C9-C17: 120.3
C9-C10-C11: 120.6